Computed positions (Å), a relaxed molecule. Atoms in no particular order

{"atoms": ["H", "H", "H", "H", "H", "Cl", "H", "H", "C", "H", "C", "H", "C", "H", "C", "H", "Si", "H", "C", "C", "C", "H", "H", "H", "C", "C", "C", "H", "H", "C", "C"],
 "positions": [[2.11, -0.88, -1.32], [3.73, 0.68, -0.28], [3.39, -1.14, 2.75], [-2.49, 2.11, -0.51], [0.99, -2.13, -0.82], [-5.36, -0.42, -3.47], [4.04, 1.47, 1.27], [0.73, 2.19, 2.37], [-2.05, -1.14, -1.36], [-1.41, -1.98, -1.16], [-1.78, 0.09, -0.75], [-4.44, 1.83, -2.01], [-0.64, 0.31, 0.15], [3.03, -1.96, 1.23], [-2.67, 1.15, -0.99], [1.83, -1.94, 2.53], [1.89, 0.24, 1.35], [2.88, 2.17, 0.14], [3.26, 1.23, 0.54], [2.6, -1.35, 2.03], [-3.99, -0.23, -2.43], [-3.35, -2.26, -2.65], [0.33, 0.7, 3.23], [1.89, 1.47, 3.48], [-3.77, 1.01, -1.83], [1.13, 1.24, 2.73], [-3.15, -1.3, -2.19], [-0.85, 0.99, 0.98], [0.47, -0.92, -1.99], [1.06, -1.07, -1.08], [0.61, -0.19, 0.05]]}

Bonds of each atom but hydrogen, with their lengths:
Cl6: C21 1.73
C9: H10 1.07, C11 1.40, C27 1.39
C11: C9 1.40, C13 1.47, C15 1.40
C13: C11 1.47, H28 1.09, C31 1.35
C15: H4 1.09, C11 1.40, C25 1.39
Si17: C19 1.87, C20 1.87, C26 1.87, C31 1.87
C19: H2 1.09, H7 1.09, Si17 1.87, H18 1.09
C20: H3 1.09, H14 1.09, H16 1.09, Si17 1.87
C21: Cl6 1.73, C25 1.39, C27 1.38
C25: H12 1.07, C15 1.39, C21 1.39
C26: H8 1.09, Si17 1.87, H23 1.09, H24 1.09
C27: C9 1.39, C21 1.38, H22 1.08
C30: H1 1.09, H5 1.09, H29 1.09, C31 1.50
C31: C13 1.35, Si17 1.87, C30 1.50

Double bond: C13=C31
Aromatic bonds: C9:C11, C9:C27, C11:C15, C15:C25, C21:C25, C21:C27

SMILES: C/C(=C\c1ccc(Cl)cc1)[Si](C)(C)C

Atoms in the order of the SMILES: C30, C31, C13, C11, C9, C27, C21, Cl6, C25, C15, Si17, C20, C26, C19